Tautomeric equilibria, computed (gas phase, 298.15 K, from a machine-learned potential, ±2 kJ/mol)

| tautomer A | tautomer B | ΔH (A to B) (kJ/mol) | ΔG (A to B) (kJ/mol) | B at equilibrium (%) |
| --- | --- | --- | --- | --- |
| C=C(O)c1c[nH]c([N+](=O)[O-])n1 | CC(=O)c1c[nH]c([N+](=O)[O-])n1 | -46.3 | -49.4 | >99 |
| C=C(O)C1C=NC([N+](=O)[O-])=N1 | CC(=O)c1c[nH]c([N+](=O)[O-])n1 | -153.9 | -154.4 | >99 |
| CC(O)=C1C=NC([N+](=O)[O-])=N1 | CC(=O)c1c[nH]c([N+](=O)[O-])n1 | -63.1 | -64.7 | >99 |
| C=C(O)c1cnc([N+](=O)[O-])[nH]1 | CC(=O)c1c[nH]c([N+](=O)[O-])n1 | -51.5 | -53.6 | >99 |
| CC(=O)C1N=CC(c2ccccc2)=N1 | CC(=O)c1nc(-c2ccccc2)c[nH]1 | -98.7 | -98.0 | >99 |
| C=C(O)C1N=CC(c2ccccc2)=N1 | CC(=O)c1nc(-c2ccccc2)c[nH]1 | -140.5 | -144.0 | >99 |
| C=C(O)c1nc(-c2ccccc2)c[nH]1 | CC(=O)c1nc(-c2ccccc2)c[nH]1 | -50.4 | -53.8 | >99 |
| C=C(O)c1ncc(-c2ccccc2)[nH]1 | CC(=O)c1nc(-c2ccccc2)c[nH]1 | -53.3 | -56.4 | >99 |
| C=C(O)c1ncc(Br)[nH]1 | CC(=O)c1nc(Br)c[nH]1 | -55.7 | -58.9 | >99 |
| CC(=O)C1N=CC(Br)=N1 | CC(=O)c1nc(Br)c[nH]1 | -95.0 | -94.3 | >99 |
| C=C(O)c1nc(Br)c[nH]1 | CC(=O)c1nc(Br)c[nH]1 | -50.9 | -54.3 | >99 |
| C=C(O)C1N=CC(Br)=N1 | CC(=O)c1nc(Br)c[nH]1 | -136.3 | -139.7 | >99 |
| C=C(O)c1nc(C(=O)O)c[nH]1 | CC(=O)c1nc(C(=O)O)c[nH]1 | -52.2 | -55.0 | >99 |
| C=C(O)C1N=CC(C(=O)O)=N1 | CC(=O)c1nc(C(=O)O)c[nH]1 | -160.6 | -163.1 | >99 |
| CC(=O)c1ncc(C(=O)O)[nH]1 | CC(=O)c1nc(C(=O)O)c[nH]1 | 1.0 | 1.9 | 32 |
| CC(=O)C1=NC(=C(O)O)C=N1 | CC(=O)c1nc(C(=O)O)c[nH]1 | -122.1 | -122.8 | >99 |
| CC(=O)C1N=CC(C(C)(C)C)=N1 | CC(=O)c1nc(C(C)(C)C)c[nH]1 | -97.2 | -96.2 | >99 |
| CC(=O)c1ncc(C(C)(C)C)[nH]1 | CC(=O)c1nc(C(C)(C)C)c[nH]1 | -3.4 | -3.1 | 78 |
| C=C(O)C1N=CC(C(C)(C)C)=N1 | CC(=O)c1nc(C(C)(C)C)c[nH]1 | -138.2 | -141.5 | >99 |
| C=C(O)c1nc(C(C)(C)C)c[nH]1 | CC(=O)c1nc(C(C)(C)C)c[nH]1 | -49.9 | -53.5 | >99 |
| C=C(O)C1N=CC(C(C)C)=N1 | CC(=O)c1nc(C(C)C)c[nH]1 | -138.4 | -142.1 | >99 |
| CC(=O)c1ncc(C(C)C)[nH]1 | CC(=O)c1nc(C(C)C)c[nH]1 | -2.5 | -2.3 | 72 |
| CC(C)=c1cnc(=C(C)O)[nH]1 | CC(=O)c1nc(C(C)C)c[nH]1 | -122.2 | -121.5 | >99 |
| C=C(O)c1nc(C(C)C)c[nH]1 | CC(=O)c1nc(C(C)C)c[nH]1 | -49.9 | -53.7 | >99 |
| CC(=O)C1N=CC(C)=N1 | CC(=O)c1nc(C)c[nH]1 | -95.5 | -95.1 | >99 |
| C=C(O)c1ncc(C)[nH]1 | CC(=O)c1nc(C)c[nH]1 | -51.3 | -55.3 | >99 |
| C=C(O)C1N=CC(C)=N1 | CC(=O)c1nc(C)c[nH]1 | -136.2 | -140.2 | >99 |
| C=C(O)c1nc(C)c[nH]1 | CC(=O)c1nc(C)c[nH]1 | -49.7 | -53.7 | >99 |
| C=C(O)c1ncc(CN)[nH]1 | CC(=O)c1nc(CN)c[nH]1 | -45.7 | -50.4 | >99 |
| CC(=O)c1ncc(CN)[nH]1 | CC(=O)c1nc(CN)c[nH]1 | 1.9 | 1.3 | 37 |
| C=C(O)c1nc(CN)c[nH]1 | CC(=O)c1nc(CN)c[nH]1 | -49.8 | -53.4 | >99 |
| C=C(O)C1N=CC(CN)=N1 | CC(=O)c1nc(CN)c[nH]1 | -137.6 | -140.6 | >99 |
| CC(O)=C1N=CC(CO)=N1 | CC(=O)c1nc(CO)c[nH]1 | -58.9 | -62.3 | >99 |
| C=C(O)c1ncc(CO)[nH]1 | CC(=O)c1nc(CO)c[nH]1 | -50.3 | -54.1 | >99 |
| C=C(O)c1nc(CO)c[nH]1 | CC(=O)c1nc(CO)c[nH]1 | -50.4 | -53.7 | >99 |
| C=C(O)C1N=CC(CO)=N1 | CC(=O)c1nc(CO)c[nH]1 | -138.8 | -142.5 | >99 |
| C=C(O)c1ncc(Cc2ccccc2)[nH]1 | CC(=O)c1nc(Cc2ccccc2)c[nH]1 | -50.9 | -55.0 | >99 |
| CC(O)=C1N=CC(Cc2ccccc2)=N1 | CC(=O)c1nc(Cc2ccccc2)c[nH]1 | -62.9 | -66.3 | >99 |
| CC(=O)C1N=CC(Cc2ccccc2)=N1 | CC(=O)c1nc(Cc2ccccc2)c[nH]1 | -95.1 | -96.0 | >99 |
| CC(=O)c1ncc(Cc2ccccc2)[nH]1 | CC(=O)c1nc(Cc2ccccc2)c[nH]1 | -2.2 | -2.3 | 71 |
| C=C(O)C1N=CC(Cl)=N1 | CC(=O)c1nc(Cl)c[nH]1 | -135.3 | -138.8 | >99 |
| C=C(O)c1nc(Cl)c[nH]1 | CC(=O)c1nc(Cl)c[nH]1 | -51.1 | -54.4 | >99 |
| CC(O)=C1N=CC(Cl)=N1 | CC(=O)c1nc(Cl)c[nH]1 | -54.5 | -57.6 | >99 |
| CC(=O)C1N=CC(Cl)=N1 | CC(=O)c1nc(Cl)c[nH]1 | -94.2 | -93.5 | >99 |
| C=C(O)c1nc(F)c[nH]1 | CC(=O)c1nc(F)c[nH]1 | -52.3 | -55.5 | >99 |
| CC(=O)c1ncc(F)[nH]1 | CC(=O)c1nc(F)c[nH]1 | -17.8 | -17.4 | >99 |
| C=C(O)c1ncc(F)[nH]1 | CC(=O)c1nc(F)c[nH]1 | -69.2 | -72.3 | >99 |
| C=C(O)C1N=CC(F)=N1 | CC(=O)c1nc(F)c[nH]1 | -127.0 | -130.6 | >99 |